# Computed tautomers (isolated molecules, 298.15 K, from a machine-learned potential, ±0.6 kcal/mol)

tautomer A	tautomer B	ΔH (A to B) (kcal/mol)	ΔG (A to B) (kcal/mol)
C=C(O)NCOCCc1ccccc1	CC(=O)NCOCCc1ccccc1	-25.3	-26.2
CC(O)=NCOCCc1ccccc1	CC(=O)NCOCCc1ccccc1	-12.4	-13.2